Computed proton affinities (gas phase, 298.15 K, ±0.5 kcal/mol):

C#Cc1cscc1C=O

ion formed	atom	proton affinity (kcal/mol)
C#Cc1cscc1C=[OH+]	O	205.4

CS(=O)(=O)CS(=O)(=O)NCC1CC1

ion formed	atom	proton affinity (kcal/mol)
CS(=O)(=[OH+])CS(=O)(=O)NCC1CC1	O	194.2
CS(=O)(=O)CS(=O)(=[OH+])NCC1CC1	O	193.4

C=CC[SiH2]OC

ion formed	atom	proton affinity (kcal/mol)
C=CC[SiH2][OH+]C	O	197.9

CSC1C=CCC1

ion formed	atom	proton affinity (kcal/mol)
C[SH+]C1C=CCC1	S	205.6

CC(=O)Oc1ccc2ccc(N(C)C)nc2c1

ion formed	atom	proton affinity (kcal/mol)
CC(=O)Oc1ccc2ccc(N(C)C)[nH+]c2c1	N	238.9
CC(=O)Oc1ccc2ccc([NH+](C)C)nc2c1	N	225.1
CC(=[OH+])Oc1ccc2ccc(N(C)C)nc2c1	O	208.0
CC(=O)[OH+]c1ccc2ccc(N(C)C)nc2c1	O	188.5

C=CC=C(C=O)CC(=O)O

ion formed	atom	proton affinity (kcal/mol)
C=CC=C(C=[OH+])CC(=O)O	O	211.1